Relaxed molecules, calculated positions (Å). Atoms in no particular order

{"atoms": ["C", "H", "H", "O", "C", "H", "C", "C", "H", "H", "C", "H", "H", "C", "C", "H", "P", "H", "C", "C", "H", "H", "H", "C", "H", "O", "H", "H", "C", "H", "C", "C", "H"],
 "positions": [[-1.075, 0.727, 1.709], [-4.16, -2.906, -0.797], [-0.365, -0.934, -1.354], [-0.545, 2.584, 0.266], [1.014, 0.417, -2.21], [-3.225, 1.171, 0.137], [-3.025, 0.113, 0.247], [0.146, -0.593, -2.244], [-0.074, -1.092, -3.175], [4.322, 2.0, 1.267], [-3.545, -2.18, -0.283], [3.207, -1.307, -0.922], [-1.666, 1.458, 2.256], [-1.695, -1.663, 1.172], [-0.301, 1.47, 0.647], [-0.865, -1.992, 1.783], [3.236, 1.108, -0.701], [-2.274, -3.654, 0.621], [-1.958, -0.303, 1.046], [1.4, 1.182, -0.986], [2.683, -0.829, 0.705], [1.512, 0.74, -3.117], [-0.379, 0.24, 2.39], [-3.813, -0.82, -0.415], [-4.635, -0.487, -1.032], [0.677, 0.686, 0.154], [3.005, 3.047, 0.74], [2.645, 1.559, 1.643], [3.387, -0.617, -0.099], [4.404, -0.773, 0.26], [3.298, 2.01, 0.896], [-2.486, -2.599, 0.513], [1.15, 2.237, -1.118]]}

SMILES: C=C[C@@H](OC(=O)Cc1ccccc1)P(C)C


{"atoms": ["H", "C", "C", "C", "H", "H", "C", "C", "H", "H", "C", "H", "H", "N", "C", "H", "C", "H", "C", "C", "H", "H", "H", "C", "H", "C", "H", "N", "C"],
 "positions": [[-0.72, 1.517, 1.263], [1.819, 0.528, -1.458], [-2.435, 2.033, 0.08], [0.82, 0.216, -0.547], [1.546, -0.955, 3.143], [1.571, 1.142, -2.315], [3.13, 0.114, -1.245], [-0.892, -1.75, 1.001], [-0.044, -1.692, 3.428], [4.404, -0.903, 0.154], [-1.154, 0.708, -1.993], [-0.66, 0.18, -2.798], [1.213, -2.575, 2.533], [2.452, -0.949, 0.79], [3.395, -0.593, -0.088], [-1.265, -1.329, 0.074], [-2.404, 1.281, -2.203], [3.921, 0.363, -1.937], [-1.19, 1.459, 0.292], [-3.049, 1.945, -1.167], [-1.697, -1.727, 1.734], [-4.021, 2.39, -1.328], [-2.928, 2.555, 0.888], [1.19, -0.583, 0.566], [-2.873, 1.204, -3.174], [-0.533, 0.787, -0.744], [-0.609, -2.795, 0.825], [0.24, -0.985, 1.51], [0.776, -1.589, 2.718]]}

SMILES: CN(C)c1ncccc1-c1ccccc1


{"atoms": ["C", "H", "C", "C", "C", "H", "S", "C", "H", "C", "C", "H", "H", "C", "C", "H", "H", "C", "H", "C", "H", "O", "C", "C", "H", "O", "H", "O", "H", "H", "H"],
 "positions": [[1.325, 1.359, -0.437], [2.347, -0.807, 1.804], [-0.743, 3.202, -0.163], [0.546, 1.697, -1.54], [0.046, -2.106, -1.087], [-0.462, -3.487, 0.46], [-2.04, -1.88, 0.647], [0.048, 2.87, 0.932], [-1.7, 0.126, -0.544], [-2.0, -0.128, 0.468], [0.589, -1.854, 1.349], [3.099, -1.35, -0.554], [-1.543, 3.921, -0.057], [1.151, -1.427, -1.396], [2.117, -0.903, -0.382], [0.767, 1.25, -2.498], [-0.612, -2.476, -1.861], [-0.487, 2.617, -1.399], [-1.088, 2.882, -2.258], [1.691, -1.176, 1.026], [-3.018, 0.205, 0.663], [-2.858, -2.429, -0.396], [1.083, 1.95, 0.799], [-0.343, -2.406, 0.322], [1.716, 1.7, 1.637], [-2.321, -2.193, 2.019], [1.402, -1.246, -2.434], [2.394, 0.502, -0.589], [-1.312, 0.294, 1.194], [0.334, -2.039, 2.383], [-0.133, 3.334, 1.892]]}

SMILES: CS(=O)(=O)[C@H]1C=C[C@@H](Oc2ccccc2)C=C1